Computed positions (Å), displacements from the relaxed shape (Å), forces (eV/Å, ±0.009) and work on the way back, half of force times distance (eV), a distorted molecule. Atoms in the order of the SMILES, hydrogens last

**CC(=O)/N=C/C=C\Cc1ccccc1**

atom,x (Å),y (Å),z (Å),dx (Å),dy (Å),dz (Å),Fx (eV/Å),Fy (eV/Å),Fz (eV/Å),work (eV)
C1,3.070,-2.762,-3.361,0.013,0.004,-0.006,-0.569,-1.023,1.250,0.009
C2,1.899,-2.179,-2.633,0.016,0.010,-0.011,-1.319,0.339,-0.515,0.006
O3,0.823,-1.925,-3.176,0.010,0.032,-0.040,1.316,-0.346,0.697,0.013
N4,2.111,-1.974,-1.242,-0.013,0.024,-0.005,0.686,-1.732,-1.085,0.023
C5,1.607,-0.932,-0.767,-0.015,-0.002,-0.030,0.468,0.911,2.838,0.047
C6,1.751,-0.660,0.700,0.033,-0.002,0.017,-1.404,1.233,-1.789,0.040
C7,1.205,0.403,1.315,0.018,-0.010,0.021,-0.059,-0.130,-0.189,0.002
C8,0.426,1.483,0.659,0.020,-0.043,-0.001,-0.345,1.982,0.525,0.046
C9,-1.055,1.437,1.040,-0.002,-0.003,-0.005,0.178,-1.443,-0.875,-0.004
C10,-1.606,2.240,2.024,-0.015,-0.038,0.006,2.229,1.379,-0.068,0.043
C11,-2.902,2.174,2.377,0.028,0.002,-0.006,-3.255,0.109,1.169,0.049
C12,-3.736,1.206,1.756,0.008,-0.019,-0.019,-0.508,1.532,1.517,0.031
C13,-3.197,0.411,0.792,0.017,0.029,-0.011,-1.105,-1.890,-1.036,0.031
C14,-1.883,0.473,0.417,-0.006,-0.014,-0.027,0.964,1.992,1.404,0.036
H15,3.315,-3.750,-2.937,0.020,-0.009,-0.004,-0.123,0.405,-0.028,0.003
H16,2.828,-2.885,-4.374,0.000,-0.028,0.037,-0.250,-0.022,-1.310,0.024
H17,3.921,-2.149,-3.227,-0.011,-0.016,-0.020,0.927,0.675,0.104,0.012
H18,1.122,-0.232,-1.388,0.024,-0.010,-0.006,-0.711,0.892,-0.701,0.011
H19,2.217,-1.399,1.257,-0.022,0.007,-0.008,0.946,-1.298,0.852,0.018
H20,1.253,0.514,2.393,-0.033,0.035,0.022,0.206,-0.252,0.008,0.008
H21,0.522,1.502,-0.421,0.020,-0.006,0.003,0.019,-0.177,-0.102,-0.001
H22,0.810,2.491,1.011,-0.001,0.011,0.008,-0.247,-1.096,-0.337,0.007
H23,-0.976,3.025,2.462,-0.014,0.002,-0.025,-0.162,-0.403,-0.068,-0.002
H24,-3.352,2.886,3.151,-0.018,0.054,0.013,0.814,-1.171,-1.204,0.047
H25,-4.795,1.131,2.056,-0.010,-0.013,0.001,0.728,-0.013,-0.297,0.004
H26,-3.813,-0.361,0.313,0.029,-0.006,-0.011,0.115,0.445,0.227,0.001
H27,-1.486,-0.158,-0.316,-0.018,0.018,-0.008,0.458,-0.893,-0.987,0.008

Sum of the work: 0.512 eV. Energy above the relaxed shape: 0.510 eV